Enthalpies of isomers of C9H21N3O2S (calculated, isolated molecules, 298.15 K, machine-learned potential, ±0.7 kcal/mol):

isomer: relative enthalpy (kcal/mol)
CN(C[C@H](CNN)C1CC1)CS(C)(=O)=O: 39.2
C[C@H]1C[C@H](S(N)(=O)=O)CCC[C@H]1N(C)N: 0.0